Geometry, calculated (gas phase, Å, at the energy minimum):

C[Si](C)(C)[C@H]1CC[C@H]1C=O, C8H16OSi

26
C[Si](C)(C)[C@H]1CC[C@H]1C=O C8H16OSi
C -0.70 1.78 0.66
Si -1.06 0.08 -0.02
C -2.23 0.21 -1.46
C -1.82 -0.98 1.32
C 0.51 -0.73 -0.70
C 1.35 0.23 -1.59
C 2.33 0.43 -0.41
C 1.78 -0.87 0.21
C 1.56 -0.93 1.69
O 1.71 -0.00 2.45
H -0.24 2.43 -0.09
H -1.63 2.26 0.98
H -0.03 1.74 1.52
H -2.48 -0.78 -1.87
H -1.81 0.80 -2.27
H -3.17 0.69 -1.16
H -1.97 -2.01 0.98
H -2.80 -0.59 1.60
H -1.21 -1.01 2.22
H 0.21 -1.66 -1.19
H 1.82 -0.29 -2.42
H 0.86 1.13 -1.98
H 2.07 1.28 0.21
H 3.39 0.46 -0.63
H 2.35 -1.75 -0.09
H 1.21 -1.91 2.07

Rotational constants (GHz): 1.484, 0.958, 0.769

C[Si](C)(C)[C@H]1CC[C@H]1CC(=O)O, C9H18O2Si

30
C[Si](C)(C)[C@H]1CC[C@H]1CC(=O)O C9H18O2Si
C 1.64 -1.09 1.22
Si 1.16 -0.39 -0.45
C 2.00 -1.40 -1.78
C 1.75 1.39 -0.57
C -0.69 -0.54 -0.78
C -1.25 -1.95 -0.43
C -1.84 -1.35 0.87
C -1.73 0.05 0.22
C -1.40 1.23 1.10
C -1.26 2.50 0.32
O -1.52 2.65 -0.84
O -0.80 3.51 1.09
H 1.24 -0.50 2.05
H 2.73 -1.09 1.31
H 1.30 -2.12 1.33
H 3.08 -1.38 -1.66
H 1.77 -1.00 -2.78
H 1.67 -2.44 -1.76
H 2.84 1.41 -0.62
H 1.45 1.98 0.29
H 1.36 1.87 -1.46
H -0.85 -0.22 -1.81
H -0.55 -2.77 -0.32
H -2.04 -2.25 -1.12
H -2.82 -1.69 1.19
H -1.14 -1.45 1.70
H -2.65 0.26 -0.33
H -0.48 1.07 1.66
H -2.19 1.39 1.84
H -0.75 4.29 0.52

Rotational constants (GHz): 1.052, 0.624, 0.499

C[Si](C)(C)[C@H]1CC[C@@H]1CC(=O)O, C9H18O2Si

30
C[Si](C)(C)[C@H]1CC[C@@H]1CC(=O)O C9H18O2Si
C -0.08 -1.82 1.79
Si 0.05 -1.47 -0.04
C -1.63 -1.60 -0.84
C 1.22 -2.73 -0.80
C 0.78 0.22 -0.38
C 1.23 0.54 -1.84
C 0.80 2.00 -1.62
C -0.09 1.52 -0.46
C -0.20 2.40 0.76
C -1.14 1.85 1.80
O -1.96 0.99 1.62
O -0.98 2.46 2.99
H -0.80 -1.15 2.27
H -0.42 -2.84 1.96
H 0.88 -1.70 2.29
H -2.03 -2.61 -0.73
H -1.58 -1.38 -1.91
H -2.33 -0.91 -0.37
H 0.85 -3.74 -0.65
H 2.21 -2.66 -0.36
H 1.32 -2.57 -1.88
H 1.63 0.42 0.29
H 2.26 0.34 -2.10
H 0.58 0.04 -2.57
H 0.33 2.53 -2.44
H 1.64 2.59 -1.24
H -1.09 1.27 -0.83
H 0.77 2.57 1.22
H -0.59 3.39 0.48
H -1.64 2.07 3.58

Rotational constants (GHz): 1.023, 0.609, 0.457

C[Si](C)(C)[C@H]1CC[C@H]1CO, C8H18OSi

28
C[Si](C)(C)[C@H]1CC[C@H]1CO C8H18OSi
C 1.96 0.23 1.01
Si 0.37 1.10 0.53
C -0.62 1.53 2.05
C 0.82 2.67 -0.38
C -0.66 0.12 -0.70
C 0.01 -0.34 -2.04
C -0.91 -1.58 -2.04
C -1.19 -1.34 -0.53
C -0.34 -2.24 0.33
O -0.40 -1.90 1.71
H 1.76 -0.65 1.63
H 2.53 -0.08 0.13
H 2.59 0.91 1.58
H -0.06 2.22 2.69
H -0.84 0.64 2.64
H -1.56 2.01 1.79
H 1.43 3.33 0.25
H 1.40 2.46 -1.28
H -0.07 3.23 -0.68
H -1.51 0.75 -0.96
H -0.06 0.34 -2.88
H 1.06 -0.61 -1.90
H -1.80 -1.42 -2.64
H -0.47 -2.54 -2.31
H -2.23 -1.42 -0.22
H 0.72 -2.15 0.06
H -0.63 -3.28 0.18
H -1.31 -2.02 2.00

Rotational constants (GHz): 1.402, 0.928, 0.714

C[Si](C)(C)[C@H]1CC[C@@H]1CO, C8H18OSi

28
C[Si](C)(C)[C@H]1CC[C@@H]1CO C8H18OSi
C 2.20 -0.80 -0.56
Si 1.18 0.50 0.31
C 1.32 0.25 2.16
C 1.83 2.20 -0.13
C -0.60 0.40 -0.26
C -0.90 0.62 -1.77
C -2.00 -0.45 -1.68
C -1.34 -0.97 -0.38
C -2.26 -1.38 0.75
O -1.55 -1.69 1.94
H 2.14 -0.70 -1.65
H 1.86 -1.81 -0.30
H 3.25 -0.72 -0.28
H 1.08 -0.78 2.44
H 2.33 0.45 2.50
H 0.65 0.92 2.71
H 2.87 2.32 0.15
H 1.26 2.98 0.37
H 1.75 2.38 -1.21
H -1.22 1.08 0.33
H -1.19 1.62 -2.08
H -0.07 0.28 -2.40
H -2.12 -1.15 -2.51
H -2.97 0.00 -1.46
H -0.64 -1.77 -0.60
H -2.80 -2.29 0.48
H -2.99 -0.59 0.93
H -1.08 -0.91 2.22

Rotational constants (GHz): 1.379, 0.854, 0.650

C[Si](C)(C)[C@H]1CC[C@@H]1F, C7H15FSi

24
C[Si](C)(C)[C@H]1CC[C@@H]1F C7H15FSi
C -1.42 1.92 -0.82
Si 0.11 0.90 -0.51
C 1.54 2.00 -0.00
C 0.56 -0.03 -2.07
C -0.24 -0.33 0.85
C -1.27 -1.48 0.65
C -0.37 -2.39 1.51
C 0.77 -1.44 1.19
F 1.66 -1.16 2.21
H -2.26 1.29 -1.10
H -1.26 2.65 -1.62
H -1.71 2.48 0.08
H 1.78 2.72 -0.78
H 1.30 2.55 0.91
H 2.43 1.40 0.19
H 1.47 -0.63 -1.94
H 0.75 0.67 -2.89
H -0.24 -0.69 -2.39
H -0.48 0.18 1.79
H -2.28 -1.30 1.00
H -1.31 -1.82 -0.39
H -0.26 -3.44 1.25
H -0.63 -2.30 2.57
H 1.36 -1.76 0.33

Rotational constants (GHz): 1.878, 0.926, 0.791